Enthalpies of isomers (calculated, gas phase, 298.15 K)

C6H12N4O (±0.9 kJ/mol):

isomer	ΔH relative to the lowest isomer listed (kJ/mol)
C#CN[C@H]1CNCN[C@H]1NO	0
C#CN[C@H]1CNCN[C@@H]1NO	7

C11H10BF3O2 (±1.1 kJ/mol):

isomer	ΔH relative to the lowest isomer listed (kJ/mol)
C=C(/C=C/c1ccc(C(F)(F)F)cc1)B(O)O	0
C=C(/C=C\c1ccc(C(F)(F)F)cc1)B(O)O	7

C7H7NO4 (±0.9 kJ/mol):

isomer	ΔH relative to the lowest isomer listed (kJ/mol)
O=[N+]([O-])CO/C=C/c1ccco1	0
O=[N+]([O-])CO/C=C\c1ccco1	0

C8H11F3O3 (±1 kJ/mol):

isomer	ΔH relative to the lowest isomer listed (kJ/mol)
C=C(COC)CO/C=C/OC(F)(F)F	0
C=C(COC)CO/C=C\OC(F)(F)F	0

C15H22S (±3 kJ/mol):

isomer	ΔH relative to the lowest isomer listed (kJ/mol)
CC[C@H]1C[C@@H](Cc2ccccc2)CC[C@@H]1S	0
Cc1cccc([C@H](C)SC2CCCCC2)c1	2
CCc1cccc(CCC[C@H]2CCCS2)c1	16
C[C@H]1CC[C@H](CCc2ccccc2)CCS1	37
c1ccc(SCC2CCCCCCC2)cc1	63

C14H17N5O4S (±1.4 kJ/mol):

isomer	ΔH relative to the lowest isomer listed (kJ/mol)
CC(=O)CCc1cc(CSc2nnno2)c(CN)c(O)c1/C=N/O	0
CC(=O)CCc1cc(CSc2nnno2)c(CN)c(O)c1/C=N\O	16

C2H5ClS (±0.9 kJ/mol):

isomer	ΔH relative to the lowest isomer listed (kJ/mol)
C[C@H](S)Cl	0
SCCCl	1
CSCCl	14

C4H7N3O3 (±1.9 kJ/mol):

isomer	ΔH relative to the lowest isomer listed (kJ/mol)
NC(=O)C/C=N/C[N+](=O)[O-]	0
NN1C[C@H]([N+](=O)[O-])CC1=O	39